**Calculated reaction enthalpies from bond strengths (isolated molecules, 298.15 K, bond dissociation enthalpies in kJ/mol, ±2 kJ/mol)**

CC(C)(C)c1ccnc(CO)c1 + O (water) -> OCO + CC(C)(C)c1ccncc1; broken C-C in CC(C)(C)c1ccnc(CO)c1 409.6, O-H in O (water) 496.4; formed C-O in OCO 412.8, C-H in CC(C)(C)c1ccncc1 447.9; ΔH 906.0 - 860.7 = 45.3 kJ/mol